Conformers (calculated, isolated molecules, atoms numbered as in the SMILES, hydrogens last, ±0.1 kcal/mol):

O=C(O)c1cocc1C(=O)O

| conformer | shape | ΔE (kcal/mol) |
| --- | --- | --- |
| 1 | O1-C2-O3-H12 0°; O1-C2-C4-C5 -179°; C7-C8-C9-O10 0°; C8-C9-O11-H15 -1°; hydrogen bond O11-H···O1 1.71 Å | 0.00 |
| 2 | O1-C2-O3-H12 0°; O1-C2-C4-C5 0°; C7-C8-C9-O10 0°; C8-C9-O11-H15 0° | 4.51 |
| 3 | O1-C2-O3-H12 -1°; O1-C2-C4-C5 153°; C7-C8-C9-O10 153°; C8-C9-O11-H15 176° | 4.89 |
| 4 | O1-C2-O3-H12 -2°; O1-C2-C4-C5 -26°; C7-C8-C9-O10 -26°; C8-C9-O11-H15 -179° | 5.14 |
| 5 | O1-C2-O3-H12 0°; O1-C2-C4-C5 179°; C7-C8-C9-O10 -1°; C8-C9-O11-H15 -180° | 5.29 |

CC(=O)NCCCB(O)O

| conformer | shape | ΔE (kcal/mol) |
| --- | --- | --- |
| 1 | C1-C2-N4-C5 177°; C2-N4-C5-C6 -72°; N4-C5-C6-C7 157°; C5-C6-C7-B8 -70°; C6-C7-B8-O9 -1°; hydrogen bond O9-H···O3 1.85 Å | 0.00 |
| 2 | C1-C2-N4-C5 178°; C2-N4-C5-C6 -82°; N4-C5-C6-C7 178°; C5-C6-C7-B8 68°; C6-C7-B8-O9 -168° | 5.26 |
| 3 | C1-C2-N4-C5 -179°; C2-N4-C5-C6 -79°; N4-C5-C6-C7 -63°; C5-C6-C7-B8 179°; C6-C7-B8-O9 175° | 7.68 |
| 4 | C1-C2-N4-C5 176°; C2-N4-C5-C6 -82°; N4-C5-C6-C7 -63°; C5-C6-C7-B8 -179°; C6-C7-B8-O9 178° | 8.58 |
| 5 | C1-C2-N4-C5 176°; C2-N4-C5-C6 -92°; N4-C5-C6-C7 175°; C5-C6-C7-B8 -67°; C6-C7-B8-O9 -64° | 8.92 |

CSc1nc(Br)nc(NN)n1

| conformer | shape | ΔE (kcal/mol) |
| --- | --- | --- |
| 1 | C1-S2-C3-N4 0°; N7-C8-N9-N10 179°; C8-N9-N10-H16 -54° | 0.00 |
| 2 | C1-S2-C3-N4 0°; N7-C8-N9-N10 -1°; C8-N9-N10-H16 59° | 0.23 |
| 3 | C1-S2-C3-N4 -180°; N7-C8-N9-N10 1°; C8-N9-N10-H16 55° | 0.46 |

C#CC[P@H]OC(F)(F)F

| conformer | shape | ΔE (kcal/mol) |
| --- | --- | --- |
| 1 | C2-C3-P4-O5 161°; C3-P4-O5-C6 113°; P4-O5-C6-F7 -176° | 0.00 |
| 2 | C2-C3-P4-O5 170°; C3-P4-O5-C6 -78°; P4-O5-C6-F7 58° | 0.33 |
| 3 | C2-C3-P4-O5 48°; C3-P4-O5-C6 107°; P4-O5-C6-F7 66° | 0.77 |
| 4 | C2-C3-P4-O5 -79°; C3-P4-O5-C6 132°; P4-O5-C6-F7 61° | 0.99 |
| 5 | C2-C3-P4-O5 -68°; C3-P4-O5-C6 -74°; P4-O5-C6-F7 -62° | 1.34 |